# Calculated reaction enthalpies from bond strengths (isolated molecules, 298.15 K, bond dissociation enthalpies in kcal/mol, machine-learned potential, ±0.6 kcal/mol)

C=CCC(O)C=CC(=O)c1cccs1 + Br → C=CBr + CC(O)C=CC(=O)c1cccs1: ΔH 6.7 kcal/mol
  broken: C-C in C=CCC(O)C=CC(=O)c1cccs1 101.8, Br-H in Br 87.2
  formed: C-Br in C=CBr 79.8, C-H in CC(O)C=CC(=O)c1cccs1 102.5

CC#CC(O)C=CC=O + Cl → O=CC=CCl + CC#CCO: ΔH 10.6 kcal/mol
  broken: C-C in CC#CC(O)C=CC=O 86.4, Cl-H in Cl 103.0
  formed: C-Cl in O=CC=CCl 95.1, C-H in CC#CCO 83.7

CC(=O)C(=O)C=CC(O)[SiH3] + C → C[SiH3] + CC(=O)C(=O)C=CCO: ΔH -0.4 kcal/mol
  broken: Si-C in CC(=O)C(=O)C=CC(O)[SiH3] 49.6, C-H in C 104.7
  formed: Si-C in C[SiH3] 88.8, C-H in CC(=O)C(=O)C=CCO 65.9

CC(=O)NC(=O)C=CC(O)CC(=O)O + [H][H] → CC(=O)NC(=O)C=CCO + CC(=O)O: ΔH -5.2 kcal/mol
  broken: C-C in CC(=O)NC(=O)C=CC(O)CC(=O)O 65.7, H-H in [H][H] 104.1
  formed: C-H in CC(=O)NC(=O)C=CCO 76.4, C-H in CC(=O)O 98.6